Distorted molecules, computed positions (Å) and forces (eV/Å, ±0.009). Atoms in the order of the SMILES, hydrogens last

**O=S(=O)(O)OCC1CC1**

Energy above the relaxed shape: 0.49 eV

{"atoms": ["O", "S", "O", "O", "O", "C", "C", "C", "C", "H", "H", "H", "H", "H", "H", "H", "H"],
 "positions": [[-3.11, 0.24, -1.9], [-2.37, -0.5, -0.83], [-2.87, -0.63, 0.47], [-2.21, -1.95, -1.38], [-0.95, 0.02, -0.85], [-0.02, -0.47, 0.18], [1.29, 0.22, 0.01], [1.43, 1.59, 0.6], [2.09, 0.4, 1.21], [-2.15, -1.95, -2.36], [0.01, -1.51, 0.06], [-0.51, -0.22, 1.15], [1.8, -0.01, -0.9], [2.05, 2.3, 0.04], [0.59, 2.04, 1.09], [1.69, 0.12, 2.23], [3.16, 0.29, 1.16]],
 "forces": [[2.19, -1.74, 3.24], [-3.95, 1.85, -4.53], [-0.03, 0.03, 0.86], [0.28, -1.19, -0.76], [1.82, 0.94, 0.12], [-0.88, 1.32, 0.84], [-1.61, -0.44, -0.49], [0.94, 0.59, -0.85], [0.17, 0.16, 3.08], [-0.13, 0.26, 0.95], [0.3, -1.29, -0.1], [0.61, -0.16, -0.65], [0.23, 0.02, -0.43], [-0.3, -0.37, 0.32], [-0.22, -0.1, 0.13], [0.41, 0.06, -1.53], [0.17, 0.06, -0.19]]}

**CO/C(CC(=O)O)=N/COC(F)(F)F**

Energy above the relaxed shape: 0.64 eV

{"atoms": ["C", "O", "C", "C", "C", "O", "O", "N", "C", "O", "C", "F", "F", "F", "H", "H", "H", "H", "H", "H", "H", "H"],
 "positions": [[-1.94, -2.09, -1.15], [-0.71, -2.07, -0.52], [-0.11, -0.87, -0.24], [1.16, -0.98, 0.41], [2.35, -0.59, -0.43], [2.29, 0.04, -1.38], [3.51, -1.11, 0.02], [-0.77, 0.19, -0.59], [-0.19, 1.48, -0.36], [-1.15, 2.34, 0.17], [-1.31, 2.37, 1.51], [-2.29, 3.14, 1.82], [-0.2, 2.9, 2.07], [-1.46, 1.16, 1.99], [-2.18, -3.12, -1.31], [-2.62, -1.58, -0.56], [-1.86, -1.57, -2.14], [1.19, -0.38, 1.33], [1.3, -2.01, 0.73], [4.17, -0.76, -0.56], [0.67, 1.5, 0.37], [0.15, 1.92, -1.25]],
 "forces": [[0.73, 0.74, -2.19], [2.52, -0.14, 1.2], [-4.24, 1.66, -2.39], [1.84, -0.72, 1.69], [0.03, -2.83, 3.23], [-0.33, 3.21, -4.42], [-0.75, -0.48, 1.24], [1.26, -1.44, 0.39], [1.17, -1.04, 2.37], [-1.54, 1.15, -0.16], [2.01, -0.05, -1.59], [-1.27, 0.47, 0.3], [0.12, -0.19, 0.54], [-0.27, -0.54, 0.84], [-0.2, -0.52, 0.1], [-1.53, 0.73, 0.83], [-0.23, -0.35, 0.72], [-0.06, 0.01, -0.12], [0.11, -0.18, 0.1], [0.9, 0.32, -0.67], [-0.5, -0.27, -0.75], [0.23, 0.47, -1.27]]}

**C=C[C@@H](N/C=C\C)C(=O)OC**

Energy above the relaxed shape: 0.59 eV

{"atoms": ["C", "C", "C", "N", "C", "C", "C", "C", "O", "O", "C", "H", "H", "H", "H", "H", "H", "H", "H", "H", "H", "H", "H", "H"],
 "positions": [[2.37, -1.01, -0.66], [1.98, 0.22, -0.32], [0.53, 0.62, -0.14], [-0.36, -0.48, -0.44], [-0.77, -0.67, -1.74], [-1.82, -1.35, -2.16], [-2.82, -2.05, -1.26], [0.3, 1.03, 1.26], [-0.5, 0.59, 2.03], [1.14, 2.04, 1.64], [1.04, 2.53, 2.9], [3.48, -1.27, -0.77], [1.67, -1.84, -0.76], [2.71, 0.97, -0.2], [0.36, 1.51, -0.76], [-1.11, -0.55, 0.26], [-0.1, -0.23, -2.5], [-1.95, -1.42, -3.27], [-3.63, -1.43, -1.02], [-2.34, -2.3, -0.26], [-3.16, -2.95, -1.66], [1.19, 1.73, 3.69], [-0.02, 2.94, 3.1], [1.8, 3.33, 3.08]],
 "forces": [[1.4, -0.83, 0.07], [-0.21, -1.14, -0.44], [0.3, -0.54, -0.98], [-0.72, 0.23, 1.04], [1.44, 0.94, -1.2], [-1.34, -1.01, -1.32], [2.8, 0.65, 1.4], [0.19, 1.11, 1.81], [-0.41, -0.42, -0.12], [0.68, -0.79, -2.86], [-1.32, 0.97, 3.94], [-1.86, 0.6, 0.14], [0.22, 0.44, -0.03], [0.63, 0.98, 0.19], [-0.13, -0.16, 0.08], [0.51, 0.01, -0.31], [-0.46, -0.29, 0.72], [0.09, 0.06, 1.35], [-1.44, 0.94, 0.22], [-0.45, 0.15, -1.09], [-0.57, -1.4, -0.75], [-0.08, 0.72, -0.98], [1.54, -0.41, -0.3], [-0.79, -0.82, -0.57]]}

**O=C/N=C/C=C\OC(F)(F)F**

Energy above the relaxed shape: 4.63 eV

{"atoms": ["O", "C", "N", "C", "C", "C", "O", "C", "F", "F", "F", "H", "H", "H", "H"],
 "positions": [[0.48, -3.73, -0.92], [0.25, -3.06, -1.81], [-0.6, -1.88, -1.6], [-0.26, -0.89, -0.81], [-0.91, 0.18, -0.5], [-0.71, 1.05, 0.17], [0.36, 1.05, 1.09], [0.78, 2.06, 1.8], [0.97, 3.18, 1.09], [-0.19, 2.32, 2.65], [1.87, 1.79, 2.3], [0.33, -3.46, -2.73], [0.71, -1.21, -0.24], [-1.96, 0.32, -1.04], [-1.16, 2.08, 0.39]],
 "forces": [[2.06, -3.49, 5.01], [-3.4, 4.58, 0.82], [-0.06, 1.91, -0.96], [6.32, -10.25, -1.12], [-11.53, -11.33, -14.32], [5.0, 21.03, 16.46], [0.91, -3.38, -2.27], [-3.91, 1.98, -2.66], [-0.3, 0.74, -0.76], [-0.46, 0.9, 2.01], [4.27, -1.41, 3.08], [0.45, -0.29, -4.2], [-1.17, 1.42, -0.62], [2.23, -0.44, 0.66], [-0.4, -1.98, -1.13]]}

**C#C[C@@H](C=O)/C=C\C(C)=O**

Energy above the relaxed shape: 5.26 eV

{"atoms": ["C", "C", "C", "C", "O", "C", "C", "C", "C", "O", "H", "H", "H", "H", "H", "H", "H", "H"],
 "positions": [[-2.87, -2.5, -0.92], [-2.03, -1.75, -0.58], [-0.75, -1.2, 0.01], [0.4, -2.03, -0.19], [1.43, -1.8, -0.66], [-0.74, 0.12, -0.79], [-0.14, 1.35, -0.69], [0.85, 1.33, 0.74], [1.55, 2.56, 0.86], [0.94, 0.43, 1.43], [-3.65, -3.19, -1.17], [-0.79, -0.85, 0.89], [0.31, -2.99, 0.28], [-1.14, 0.16, -1.87], [0.17, 2.15, -1.21], [1.09, 3.43, 0.95], [2.36, 2.62, 0.23], [2.19, 2.51, 2.27]],
 "forces": [[-2.1, -1.69, -0.76], [3.02, 0.07, 2.52], [-3.51, 2.29, -8.22], [-1.63, -3.1, 2.17], [4.4, 2.08, -2.74], [1.1, 3.72, -4.81], [1.49, -6.17, 7.49], [-3.11, 4.47, -6.32], [3.66, -1.21, 6.1], [0.26, -5.59, 4.01], [0.12, 0.36, -0.13], [-0.7, 1.34, 6.91], [-0.78, -1.17, 0.56], [-0.14, -1.28, 1.64], [-0.15, 2.61, -2.84], [-2.35, 3.08, -0.09], [1.92, 0.11, -1.59], [-1.52, 0.07, -3.89]]}

**CC(C)/C=C/C=C/[C@@H]1CO1**

Energy above the relaxed shape: 6.45 eV

{"atoms": ["C", "C", "C", "C", "C", "C", "C", "C", "C", "O", "H", "H", "H", "H", "H", "H", "H", "H", "H", "H", "H", "H", "H", "H"],
 "positions": [[1.76, 2.76, -0.44], [0.72, 2.37, 0.4], [0.78, 3.25, 1.78], [0.71, 0.93, 0.4], [-0.18, 0.19, -0.03], [-0.27, -1.39, -0.01], [-1.23, -2.02, -0.38], [-1.2, -3.61, -0.4], [-1.97, -4.37, -1.39], [-2.55, -4.05, -0.01], [1.88, 2.48, -1.61], [1.86, 4.13, -0.75], [2.89, 2.57, -0.1], [-0.28, 2.74, -0.17], [0.81, 4.17, 1.68], [1.76, 2.77, 2.3], [-0.1, 2.74, 2.19], [1.58, 0.38, 0.81], [-1.15, 0.67, -0.49], [0.65, -1.74, 0.45], [-2.2, -1.61, -0.96], [-0.5, -3.89, 0.24], [-2.39, -3.97, -2.12], [-1.5, -5.36, -1.43]],
 "forces": [[7.37, 5.31, -6.47], [-3.95, 3.56, -0.13], [1.27, -14.32, 0.69], [5.09, 1.07, 3.94], [-8.27, -5.22, -3.67], [7.9, 8.87, 3.16], [-8.78, -6.79, -5.48], [-4.9, 5.27, -1.05], [4.79, -3.66, 8.99], [1.21, -1.05, -2.2], [-1.04, -0.18, 2.84], [-0.52, -3.7, 1.46], [-2.46, 0.19, -0.12], [1.88, -0.9, 1.46], [0.07, 9.06, -1.21], [-2.25, 1.58, -0.82], [0.23, 1.25, 1.05], [-0.02, 0.73, 0.04], [1.76, -0.9, 0.86], [-0.13, -0.8, -0.06], [2.42, -0.69, 1.7], [3.09, -2.13, 1.89], [-3.76, 3.56, -6.39], [-0.99, -0.1, -0.47]]}

**C=C[C@@H](OC/C=C\OC(F)(F)F)SC**

Energy above the relaxed shape: 2.00 eV

{"atoms": ["C", "C", "C", "O", "C", "C", "C", "O", "C", "F", "F", "F", "S", "C", "H", "H", "H", "H", "H", "H", "H", "H", "H", "H", "H"],
 "positions": [[-0.73, 1.62, 2.79], [-1.78, 1.06, 2.09], [-1.6, 0.15, 0.98], [-0.26, -0.04, 0.68], [0.02, -0.61, -0.6], [0.08, 0.44, -1.65], [0.94, 0.71, -2.64], [2.03, -0.29, -2.63], [3.11, 0.18, -3.32], [3.59, 1.31, -2.9], [3.97, -0.72, -3.28], [2.84, 0.4, -4.63], [-2.36, -1.49, 1.34], [-1.43, -2.01, 2.68], [0.21, 1.52, 2.42], [-0.98, 2.35, 3.57], [-2.74, 1.21, 2.38], [-2.17, 0.54, 0.12], [-0.64, -1.33, -0.9], [1.07, -1.07, -0.55], [-0.77, 1.22, -1.71], [0.94, 1.35, -3.31], [-1.63, -1.33, 3.56], [-0.28, -1.94, 2.48], [-1.7, -2.93, 3.07]],
 "forces": [[-4.15, 0.06, -0.71], [4.24, 0.95, 1.57], [-0.04, -1.01, -0.76], [0.57, 0.06, -0.69], [4.1, 1.32, 0.72], [-2.07, 3.56, -1.56], [0.98, -9.31, 8.45], [-0.79, 2.52, -1.09], [-2.44, 0.13, -1.06], [0.38, 1.4, 1.07], [3.06, -2.61, 0.36], [-0.64, 0.09, -0.23], [-1.63, 0.08, -1.8], [3.38, 2.87, 1.97], [2.31, -0.34, -0.46], [0.27, -0.37, -0.06], [-2.7, 0.49, 0.82], [0.0, -0.32, -0.07], [-1.97, -1.99, -0.32], [-1.66, 0.56, 0.18], [1.02, -1.41, 0.46], [-0.04, 6.11, -6.34], [0.4, -0.38, -0.77], [-2.06, -0.35, 0.3], [-0.55, -2.12, 0.04]]}

**NC(=O)/C=N\C(=O)CB(O)O**

Energy above the relaxed shape: 6.74 eV

{"atoms": ["N", "C", "O", "C", "N", "C", "O", "C", "B", "O", "O", "H", "H", "H", "H", "H", "H", "H"],
 "positions": [[-1.06, 0.59, -3.61], [-0.65, 0.51, -2.31], [-0.21, 1.47, -1.51], [-0.62, -0.92, -1.83], [-0.52, -1.44, -0.43], [-0.43, -0.42, 0.55], [-1.54, 0.0, 1.09], [1.03, -0.2, 1.03], [0.99, 0.01, 2.59], [2.28, -0.07, 3.35], [-0.05, 0.45, 3.23], [-1.31, 0.03, -4.05], [-1.1, 1.78, -3.75], [-0.77, -1.79, -2.54], [1.61, -0.98, 0.59], [1.21, 0.78, 0.63], [2.19, 0.04, 4.15], [-0.89, 0.43, 2.83]],
 "forces": [[9.82, 26.42, 17.94], [1.85, 1.27, 2.98], [-2.28, -3.86, -4.11], [0.04, -3.65, 5.38], [-0.63, 3.62, -6.54], [-3.54, 0.37, 2.18], [4.77, -1.44, -2.27], [-2.71, 0.1, 0.48], [4.41, -0.24, 1.12], [-1.27, -2.1, -15.62], [0.29, 0.39, 2.4], [-9.17, -19.71, -15.84], [-0.13, -4.91, -0.56], [0.27, 1.31, 0.75], [0.62, -0.07, -0.07], [0.7, 0.46, -0.41], [-1.67, 2.08, 13.5], [-1.38, -0.02, -1.31]]}